Conformers (computed, gas phase, atoms numbered as in the SMILES, hydrogens last, machine-learned potential, ±0.004 eV):

C#CC[C@@H](Br)[C@@H]1CC[C@H](C)C1:

| conformer | shape | energy above the lowest (eV) |
| --- | --- | --- |
| 1 | C2-C3-C4-Br5 175°; C3-C4-C6-C7 -61° | 0.000 |
| 2 | C2-C3-C4-Br5 -71°; C3-C4-C6-C7 175° | 0.028 |
| 3 | C2-C3-C4-Br5 64°; C3-C4-C6-C7 -65° | 0.048 |
| 4 | C2-C3-C4-Br5 63°; C3-C4-C6-C7 178° | 0.056 |
| 5 | C2-C3-C4-Br5 161°; C3-C4-C6-C7 180° | 0.068 |

C#CC[C@@H](Br)[C@H]1CC[C@H](C)C1:

| conformer | shape | energy above the lowest (eV) |
| --- | --- | --- |
| 1 | C2-C3-C4-Br5 174°; C3-C4-C6-C7 173° | 0.000 |
| 2 | C2-C3-C4-Br5 176°; C3-C4-C6-C7 -179° | 0.018 |
| 3 | C2-C3-C4-Br5 -70°; C3-C4-C6-C7 55° | 0.040 |
| 4 | C2-C3-C4-Br5 64°; C3-C4-C6-C7 172° | 0.051 |
| 5 | C2-C3-C4-Br5 65°; C3-C4-C6-C7 179° | 0.070 |